# Conformers, computed (gas phase, atoms numbered as in the SMILES, hydrogens last, ±0.4 kJ/mol)

## CC(=O)N/C(=N/O)[C@]12c3nnsc3C[C@@]1(C)O[C@@]2(C#N)[N+](=O)[O-]

| conformer | shape | energy above the lowest (kJ/mol) |
| --- | --- | --- |
| 1 | C1-C2-N4-C5 173°; C2-N4-C5-N6 62°; C5-N6-O7-H28 -179°; N4-C5-C8-C9 -113°; O17-C18-N21-O22 2° | 0.0 |
| 2 | C1-C2-N4-C5 177°; C2-N4-C5-N6 -142°; C5-N6-O7-H28 -175°; N4-C5-C8-C9 -116°; O17-C18-N21-O22 57° | 1.2 |
| 3 | C1-C2-N4-C5 12°; C2-N4-C5-N6 26°; C5-N6-O7-H28 -174°; N4-C5-C8-C9 -106°; O17-C18-N21-O22 0° | 2.6 |

## O=C(CF)OCC(F)F

| conformer | shape | energy above the lowest (kJ/mol) |
| --- | --- | --- |
| 1 | O1-C2-C3-F4 4°; O1-C2-O5-C6 3°; C2-O5-C6-C7 -80°; O5-C6-C7-F8 -61° | 0.0 |
| 2 | O1-C2-C3-F4 -175°; O1-C2-O5-C6 3°; C2-O5-C6-C7 -80°; O5-C6-C7-F8 -62° | 1.7 |
| 3 | O1-C2-C3-F4 1°; O1-C2-O5-C6 1°; C2-O5-C6-C7 179°; O5-C6-C7-F8 -67° | 2.0 |
| 4 | O1-C2-C3-F4 -175°; O1-C2-O5-C6 0°; C2-O5-C6-C7 -175°; O5-C6-C7-F8 69° | 2.4 |
| 5 | O1-C2-C3-F4 -3°; O1-C2-O5-C6 -5°; C2-O5-C6-C7 -105°; O5-C6-C7-F8 -62° | 5.0 |

## CSCc1c(N(N)/C=N/c2cccnn2)n[nH]c1O

| conformer | shape | energy above the lowest (kJ/mol) |
| --- | --- | --- |
| 1 | C1-S2-C3-C4 64°; S2-C3-C4-C5 -150°; C4-C5-N6-N7 -44°; C5-N6-N7-H25 -101°; C5-N6-C8-N9 166° | 0.0 |
| 2 | C1-S2-C3-C4 63°; S2-C3-C4-C5 -146°; C4-C5-N6-N7 46°; C5-N6-N7-H25 -145°; C5-N6-C8-N9 -164° | 0.8 |
| 3 | C1-S2-C3-C4 -64°; S2-C3-C4-C5 148°; C4-C5-N6-N7 -152°; C5-N6-N7-H25 63°; C5-N6-C8-N9 -1° | 1.7 |
| 4 | C1-S2-C3-C4 -64°; S2-C3-C4-C5 144°; C4-C5-N6-N7 -140°; C5-N6-N7-H25 -61°; C5-N6-C8-N9 -179°; hydrogen bond N7-H···N9 2.14 Å | 5.6 |
| 5 | C1-S2-C3-C4 -63°; S2-C3-C4-C5 147°; C4-C5-N6-N7 -151°; C5-N6-N7-H25 65°; C5-N6-C8-N9 -11° | 6.3 |

## CSCc1c(N(N)/C=N\c2cccnn2)n[nH]c1O

| conformer | shape | energy above the lowest (kJ/mol) |
| --- | --- | --- |
| 1 | C1-S2-C3-C4 66°; S2-C3-C4-C5 -151°; C4-C5-N6-N7 -43°; C5-N6-N7-H25 -107°; C5-N6-C8-N9 174°; hydrogen bond N7-H···N15 1.94 Å | 0.0 |
| 2 | C1-S2-C3-C4 101°; S2-C3-C4-C5 175°; C4-C5-N6-N7 -123°; C5-N6-N7-H25 55°; C5-N6-C8-N9 10° | 2.2 |
| 3 | C1-S2-C3-C4 -158°; S2-C3-C4-C5 -140°; C4-C5-N6-N7 -45°; C5-N6-N7-H25 -106°; C5-N6-C8-N9 174°; hydrogen bond N7-H···N15 1.93 Å | 9.1 |
| 4 | C1-S2-C3-C4 -63°; S2-C3-C4-C5 148°; C4-C5-N6-N7 -142°; C5-N6-N7-H25 54°; C5-N6-C8-N9 9° | 11.0 |
| 5 | C1-S2-C3-C4 -64°; S2-C3-C4-C5 147°; C4-C5-N6-N7 -145°; C5-N6-N7-H25 -4°; C5-N6-C8-N9 180°; hydrogen bond N7-H···N16 2.24 Å; hydrogen bond N7-H···N15 1.99 Å | 14.5 |